Geometry and vibrations, calculated (gas phase, Å, at the energy minimum)

**C=C[C@@H](OC/C=C/CC(=O)O)c1ccco1, C12H14O4**

Vibrational wavenumbers, cm⁻¹: 21, 32, 43, 52, 58, 80, 90, 130, 160, 197, 219, 266, 290, 310, 358, 380, 445, 459, 486, 525, 611, 626, 634, 656, 697, 730, 753, 769, 805, 824, 879, 885, 898, 912, 926, 962, 965, 976, 1002, 1010, 1018, 1030, 1065, 1102, 1122, 1141, 1160, 1185, 1189, 1210, 1242, 1274, 1294, 1299, 1314, 1327, 1330, 1336, 1359, 1404, 1415, 1426, 1459, 1470, 1496, 1546, 1637, 1694, 1735, 1812, 2999, 3046, 3047, 3075, 3095, 3139, 3140, 3176, 3179, 3237, 3254, 3266, 3291, 3774
Zero-point energy: 151.4 kcal/mol
Entropy at 298.15 K (vibrations below 60 cm^-1 counted as 60): 540.6 J/(mol K)
Rotational constants (GHz): 0.994, 0.254, 0.242

30
C=C[C@@H](OC/C=C/CC(=O)O)c1ccco1 C12H14O4
C -1.7966 -0.3458 2.1157
C -1.2530 -1.2963 1.3586
C -0.5168 -0.9910 0.0920
O 0.8257 -1.4549 0.2741
C 1.7345 -0.8769 -0.6374
C 2.1062 0.5343 -0.2806
C 1.7642 1.1208 0.8634
C 2.0841 2.5381 1.2030
C 0.8375 3.3492 1.4469
O -0.2945 2.9524 1.3535
O 1.1357 4.6172 1.7956
C -1.1412 -1.6236 -1.1037
C -1.5666 -1.1217 -2.2914
C -2.0723 -2.2317 -3.0418
C -1.9100 -3.3180 -2.2490
O -1.3460 -2.9697 -1.0634
H -2.3244 -0.5919 3.0259
H -1.7214 0.6994 1.8430
H -1.3133 -2.3417 1.6342
H -0.5226 0.0903 -0.0713
H 1.3272 -0.9026 -1.6552
H 2.6199 -1.5139 -0.6306
H 2.6717 1.0835 -1.0276
H 1.1924 0.5593 1.5922
H 2.6920 2.6104 2.1077
H 2.6514 3.0274 0.4102
H 0.2925 5.0682 1.9274
H -1.5295 -0.0875 -2.5864
H -2.4940 -2.2221 -4.0308
H -2.1328 -4.3611 -2.3741

**C=C[C@@H](OC/C=C\CC(=O)O)c1ccco1, C12H14O4**

Vibrational wavenumbers, cm⁻¹: 24, 40, 50, 70, 78, 90, 101, 156, 166, 207, 227, 259, 306, 324, 375, 432, 454, 464, 500, 590, 611, 618, 644, 702, 743, 756, 762, 794, 826, 842, 892, 898, 901, 927, 941, 953, 979, 994, 1006, 1010, 1015, 1021, 1032, 1071, 1103, 1116, 1154, 1196, 1199, 1223, 1256, 1264, 1279, 1302, 1307, 1312, 1326, 1355, 1398, 1426, 1435, 1442, 1472, 1484, 1528, 1533, 1627, 1697, 1701, 1830, 3020, 3038, 3055, 3068, 3132, 3149, 3166, 3167, 3192, 3245, 3253, 3267, 3293, 3491
Zero-point energy: 152.0 kcal/mol
Entropy at 298.15 K (vibrations below 60 cm^-1 counted as 60): 527.7 J/(mol K)
Rotational constants (GHz): 0.642, 0.405, 0.363

30
C=C[C@@H](OC/C=C\CC(=O)O)c1ccco1 C12H14O4
C -2.8059 2.6558 0.1340
C -1.9706 1.6899 -0.2366
C -0.7872 1.2775 0.5799
O -0.9669 -0.1156 0.8812
C 0.0046 -0.6293 1.7985
C -0.1705 -2.1146 1.8593
C 0.1799 -2.9301 0.8605
C 0.8093 -2.4941 -0.4298
C -0.1864 -2.4420 -1.5832
O -0.0542 -3.0739 -2.5952
O -1.2273 -1.6157 -1.4114
C 0.4978 1.5078 -0.1462
C 0.9227 1.2007 -1.4001
C 2.2823 1.6391 -1.4806
C 2.5752 2.1803 -0.2731
O 1.5013 2.1073 0.5576
H -2.6691 3.1900 1.0648
H -3.6429 2.9401 -0.4857
H -2.1142 1.1559 -1.1689
H -0.7595 1.8451 1.5149
H -0.1507 -0.1674 2.7758
H 1.0082 -0.3634 1.4540
H -0.6503 -2.5291 2.7354
H -0.0270 -3.9888 0.9567
H 1.2445 -1.4971 -0.3334
H 1.5918 -3.1859 -0.7296
H -1.1748 -1.1693 -0.5430
H 0.3406 0.7195 -2.1674
H 2.9448 1.5657 -2.3242
H 3.4544 2.6417 0.1359